**Conformers, computed (gas phase, atoms numbered as in the SMILES, hydrogens last, machine-learned potential, ±0.4 kJ/mol)**

COCO[C@@H]1C[C@@H]2CCC[C@](C)(S(N)(=O)=O)[C@@H]2C[C@@H]1C

conformer,shape,energy above the lowest (kJ/mol)
1,C1-O2-C3-O4 68°; O2-C3-O4-C5 72°; C3-O4-C5-C6 -117°; C10-C11-S13-N14 70°; C11-S13-N14-H39 -126°; O4 on C5 axial; C8 on C7 axial; C11 on C17 equatorial; C20 on C19 equatorial; C6 on C7 equatorial; C12 on C11 axial; S13 on C11 equatorial; C18 on C17 axial,0.00
2,C1-O2-C3-O4 69°; O2-C3-O4-C5 71°; C3-O4-C5-C6 -115°; C10-C11-S13-N14 -47°; C11-S13-N14-H39 121°; O4 on C5 axial; C8 on C7 axial; C11 on C17 equatorial; C20 on C19 equatorial; C6 on C7 equatorial; C12 on C11 axial; S13 on C11 equatorial; C18 on C17 axial,4.05
3,C1-O2-C3-O4 70°; O2-C3-O4-C5 70°; C3-O4-C5-C6 -113°; C10-C11-S13-N14 -170°; C11-S13-N14-H39 -120°; O4 on C5 axial; C8 on C7 axial; C11 on C17 equatorial; C20 on C19 equatorial; C6 on C7 equatorial; C12 on C11 axial; S13 on C11 equatorial; C18 on C17 axial,4.43
4,C1-O2-C3-O4 -179°; O2-C3-O4-C5 69°; C3-O4-C5-C6 -102°; C10-C11-S13-N14 70°; C11-S13-N14-H39 -127°; O4 on C5 axial; C8 on C7 axial; C11 on C17 equatorial; C20 on C19 equatorial; C6 on C7 equatorial; C12 on C11 axial; S13 on C11 equatorial; C18 on C17 axial,9.72
5,C1-O2-C3-O4 179°; O2-C3-O4-C5 -74°; C3-O4-C5-C6 -90°; C10-C11-S13-N14 70°; C11-S13-N14-H39 109°; O4 on C5 axial; C8 on C7 axial; C11 on C17 equatorial; C20 on C19 equatorial; C6 on C7 equatorial; C12 on C11 axial; S13 on C11 equatorial; C18 on C17 axial,11.54

COCO[C@@H]1C[C@@H]2CCC[C@](C)(S(N)(=O)=O)[C@@H]2C[C@H]1C

conformer,shape,energy above the lowest (kJ/mol)
1,C1-O2-C3-O4 -67°; O2-C3-O4-C5 -68°; C3-O4-C5-C6 -79°; C10-C11-S13-N14 -49°; C11-S13-N14-H39 -110°,0.00
2,C1-O2-C3-O4 65°; O2-C3-O4-C5 -155°; C3-O4-C5-C6 -70°; C10-C11-S13-N14 69°; C11-S13-N14-H39 108°,6.52
3,C1-O2-C3-O4 179°; O2-C3-O4-C5 -69°; C3-O4-C5-C6 -77°; C10-C11-S13-N14 69°; C11-S13-N14-H39 -127°,9.89
4,C1-O2-C3-O4 67°; O2-C3-O4-C5 71°; C3-O4-C5-C6 -97°; C10-C11-S13-N14 61°; C11-S13-N14-H39 115°,10.55
5,C1-O2-C3-O4 179°; O2-C3-O4-C5 -68°; C3-O4-C5-C6 -77°; C10-C11-S13-N14 -49°; C11-S13-N14-H39 127°,12.25